**Bond dissociation enthalpies (computed, isolated molecules, 298.15 K, some bonds left out, ±0.5 kcal/mol)**

CP(C)NC(C(=O)O)C(F)(F)F:

bond	radicals formed	bond dissociation enthalpy (kcal/mol)
C-P	[CH3] + C[P]NC(C(=O)O)C(F)(F)F	71.8
N-P	C[P]C + [NH]C(C(=O)O)C(F)(F)F	81.2
C-N	CP(C)[NH] + O=C(O)[CH]C(F)(F)F	72.6
C-C	CP(C)N[CH]C(F)(F)F + O=[C]O	80.2
C-O	CP(C)NC([C]=O)C(F)(F)F + [OH]	108.6
C-C	CP(C)N[CH]C(=O)O + F[C](F)F	75.0
C-F	CP(C)NC([C](F)F)C(=O)O + [F]	127.0
C-H	[CH2]P(C)NC(C(=O)O)C(F)(F)F + [H]	98.0
N-H	CP(C)[N]C(C(=O)O)C(F)(F)F + [H]	90.4
C-H	CP(C)N[C](C(=O)O)C(F)(F)F + [H]	85.8

CP(C)NC(C(=O)O)c1ccccc1:

bond	radicals formed	bond dissociation enthalpy (kcal/mol)
C-P	[CH3] + C[P]NC(C(=O)O)c1ccccc1	71.3
N-P	C[P]C + [NH]C(C(=O)O)c1ccccc1	79.3
C-N	CP(C)[NH] + O=C(O)[CH]c1ccccc1	57.9
C-C	CP(C)N[CH]c1ccccc1 + O=[C]O	72.3
C-O	CP(C)NC([C]=O)c1ccccc1 + [OH]	109.6
C-C	CP(C)N[CH]C(=O)O + [c]1ccccc1	81.6
C-H	[CH2]P(C)NC(C(=O)O)c1ccccc1 + [H]	96.8
N-H	CP(C)[N]C(C(=O)O)c1ccccc1 + [H]	89.4
C-H	CP(C)N[C](C(=O)O)c1ccccc1 + [H]	76.3
C-H	CP(C)NC(C(=O)O)c1[c]cccc1 + [H]	113.1
C-H	CP(C)NC(C(=O)O)c1c[c]ccc1 + [H]	112.7
C-H	CP(C)NC(C(=O)O)c1cc[c]cc1 + [H]	112.9

CP(C)NC(C(N)=O)C(=O)O:

bond	radicals formed	bond dissociation enthalpy (kcal/mol)
C-P	[CH3] + C[P]NC(C(N)=O)C(=O)O	71.7
N-P	C[P]C + [NH]C(C(N)=O)C(=O)O	77.9
C-N	CP(C)[NH] + NC(=O)[CH]C(=O)O	69.8
C-C	CP(C)N[CH]C(=O)O + N[C]=O	70.2
C-N	CP(C)NC([C]=O)C(=O)O + [NH2]	106.3
C-C	CP(C)N[CH]C(N)=O + O=[C]O	81.2
C-O	CP(C)NC([C]=O)C(N)=O + [OH]	114.1
C-H	[CH2]P(C)NC(C(N)=O)C(=O)O + [H]	98.2
N-H	CP(C)[N]C(C(N)=O)C(=O)O + [H]	90.0
C-H	CP(C)N[C](C(N)=O)C(=O)O + [H]	77.4
N-H	CP(C)NC(C([NH])=O)C(=O)O + [H]	119.0

CP(C)NC(Cc1ccccc1)C(=O)O:

bond	radicals formed	bond dissociation enthalpy (kcal/mol)
C-P	[CH3] + C[P]NC(Cc1ccccc1)C(=O)O	70.9
N-P	C[P]C + [NH]C(Cc1ccccc1)C(=O)O	78.7
C-N	CP(C)[NH] + O=C(O)[CH]Cc1ccccc1	69.3
C-C	CP(C)N[CH]C(=O)O + [CH2]c1ccccc1	58.4
C-C	[CH2]C(NP(C)C)C(=O)O + [c]1ccccc1	104.7
C-C	CP(C)N[CH]Cc1ccccc1 + O=[C]O	85.1
C-O	CP(C)NC([C]=O)Cc1ccccc1 + [OH]	109.9
C-H	[CH2]P(C)NC(Cc1ccccc1)C(=O)O + [H]	97.3
N-H	CP(C)[N]C(Cc1ccccc1)C(=O)O + [H]	87.6
C-H	CP(C)N[C](Cc1ccccc1)C(=O)O + [H]	77.6
C-H	CP(C)NC([CH]c1ccccc1)C(=O)O + [H]	90.9
C-H	CP(C)NC(Cc1[c]cccc1)C(=O)O + [H]	112.2
C-H	CP(C)NC(Cc1c[c]ccc1)C(=O)O + [H]	112.7
C-H	CP(C)NC(Cc1cc[c]cc1)C(=O)O + [H]	113.0

CS(=O)C(NS)C(=O)O:

bond	radicals formed	bond dissociation enthalpy (kcal/mol)
C-S	[CH3] + O=[S]C(NS)C(=O)O	58.0
C-S	C[S]=O + O=C(O)[CH]NS	38.0
C-N	CS(=O)[CH]C(=O)O + [NH]S	67.1
N-S	CS(=O)C([NH])C(=O)O + [SH]	64.2
C-C	CS(=O)[CH]NS + O=[C]O	84.6
C-O	CS(=O)C([C]=O)NS + [OH]	112.1
C-H	[CH2]S(=O)C(NS)C(=O)O + [H]	102.1
C-H	CS(=O)[C](NS)C(=O)O + [H]	86.3
N-H	CS(=O)C([N]S)C(=O)O + [H]	87.2
S-H	CS(=O)C(N[S])C(=O)O + [H]	71.7

CS(=O)C(Nc1ccc([N+](=O)[O-])cc1)C(=O)O:

bond	radicals formed	bond dissociation enthalpy (kcal/mol)
C-S	[CH3] + O=[S]C(Nc1ccc([N+](=O)[O-])cc1)C(=O)O	59.7
C-S	C[S]=O + O=C(O)[CH]Nc1ccc([N+](=O)[O-])cc1	36.0
C-N	CS(=O)[CH]C(=O)O + [NH]c1ccc([N+](=O)[O-])cc1	74.8
C-N	CS(=O)C([NH])C(=O)O + O=[N+]([O-])c1cc[c]cc1	103.8
C-C	CS(=O)[CH]Nc1ccc([N+](=O)[O-])cc1 + O=[C]O	82.4
C-O	CS(=O)C([C]=O)Nc1ccc([N+](=O)[O-])cc1 + [OH]	115.1
C-H	[CH2]S(=O)C(Nc1ccc([N+](=O)[O-])cc1)C(=O)O + [H]	102.1
C-H	CS(=O)[C](Nc1ccc([N+](=O)[O-])cc1)C(=O)O + [H]	86.7
N-H	CS(=O)C([N]c1ccc([N+](=O)[O-])cc1)C(=O)O + [H]	95.9
C-H	CS(=O)C(Nc1[c]cc([N+](=O)[O-])cc1)C(=O)O + [H]	113.3
C-H	CS(=O)C(Nc1c[c]c([N+](=O)[O-])cc1)C(=O)O + [H]	115.7
O-H	CS(=O)C(Nc1ccc([N+](=O)[O-])cc1)C([O])=O + [H]	104.7
C-N	CS(=O)C(Nc1cc[c]cc1)C(=O)O + O=[N+][O-]	75.3

CSC(N)C(=O)O:

bond	radicals formed	bond dissociation enthalpy (kcal/mol)
C-S	[CH3] + NC([S])C(=O)O	75.4
C-S	C[S] + N[CH]C(=O)O	53.7
C-N	CS[CH]C(=O)O + [NH2]	73.3
C-C	CS[CH]N + O=[C]O	82.2
C-O	CSC(N)[C]=O + [OH]	109.5
C-H	[CH2]SC(N)C(=O)O + [H]	94.6
C-H	CS[C](N)C(=O)O + [H]	79.0
N-H	CSC([NH])C(=O)O + [H]	101.6

CSC(NN(C)C)C(=O)O:

bond	radicals formed	bond dissociation enthalpy (kcal/mol)
C-S	[CH3] + CN(C)NC([S])C(=O)O	74.9
C-S	C[S] + CN(C)N[CH]C(=O)O	53.1
C-N	CS[CH]C(=O)O + CN(C)[NH]	51.1
N-N	CSC([NH])C(=O)O + C[N]C	60.9
C-N	C[N]NC(SC)C(=O)O + [CH3]	63.7
C-C	CS[CH]NN(C)C + O=[C]O	80.6
C-O	CSC([C]=O)NN(C)C + [OH]	109.4
C-H	[CH2]SC(NN(C)C)C(=O)O + [H]	95.4
C-H	CS[C](NN(C)C)C(=O)O + [H]	79.5
N-H	CSC([N]N(C)C)C(=O)O + [H]	79.4
C-H	[CH2]N(C)NC(SC)C(=O)O + [H]	95.6